Electron affinities of radicals, computed (isolated molecules, 298.15 K, ±0.5 kcal/mol)

radical,anion,electron affinity (kcal/mol)
CN(C)C1=CC=C(F)[N]1,CN(C)c1ccc(F)[n-]1,36.5
[CH2]C(=O)c1cccc(C(=O)CN(C)C)c1,[CH2-]C(=O)c1cccc(C(=O)CN(C)C)c1,52.7
CC(=O)c1cccc(C(=O)[CH]N(C)C)c1,CC(=O)c1cccc(C(=O)[CH-]N(C)C)c1,37.2
[CH2]S(=O)(=O)c1cccc(OCCN)c1,[CH2-]S(=O)(=O)c1cccc(OCCN)c1,56.2
CS(=O)(=O)c1cccc(OCC[NH])c1,CS(=O)(=O)c1cccc(OCC[NH-])c1,33.6
O=S(=O)([CH]S)NCF,O=S(=O)([CH-]S)NCF,53.4
O=S(=O)(C[S])NCF,O=S(=O)(C[S-])NCF,70.9
O=S(=O)(CS)[N]CF,O=S(=O)(CS)[N-]CF,86.7
COP([O])(=O)OCc1cccs1,COP(=O)([O-])OCc1cccs1,102.3
O=S(=O)([N]C=Cc1[nH]cnc1OC(F)(F)F)c1cccnn1,O=S(=O)([N-]C=Cc1[nH]cnc1OC(F)(F)F)c1cccnn1,75.4
O=S(=O)(NC=CC1=C(OC(F)(F)F)N=C[N]1)c1cccnn1,O=S(=O)(NC=Cc1[n-]cnc1OC(F)(F)F)c1cccnn1,76.4
[O]C(=O)CCC(=O)CC1CO1,O=C([O-])CCC(=O)CC1CO1,88.9
O=C(O)[CH]CC(=O)CC1CO1,O=C(O)[CH-]CC(=O)CC1CO1,55.9
O=C(O)C[CH]C(=O)CC1CO1,O=C(O)C[CH-]C(=O)CC1CO1,70.3
[C]#CCC(O)C=Cc1ccco1,[C-]#CCC(O)C=Cc1ccco1,77.7
C#CCC([O])C=Cc1ccco1,C#CCC([O-])C=Cc1ccco1,57.1
[O]B(O)c1cccc2c1CCCC2,[O-]B(O)c1cccc2c1CCCC2,72.7